Interaction energies of CP(C)C=O and CSC (dimethyl sulfide), C···S, calculated (gas phase, molecules kept rigid in the shapes that they have in contact, zero with the same shapes far apart, ±0.1 kcal/mol):

distance (Å): energy (kcal/mol)
2.99: -3.7
3.19: -5.7
3.39: -6.1
3.59: -5.9
3.79: -5.3
4.09: -4.2
4.39: -3.3
4.89: -2.1
5.39: -1.4
6.39: -0.6
7.39: -0.3
9.39: -0.1